Geometry and vibrations (computed, gas phase, Å, at the energy minimum):

CN(C)c1cocc1-c1ccccc1, C12H13NO:

27
C12H13NO
C 0.6221 1.3857 -0.4158
H 2.0279 -2.2967 0.3758
H -0.5926 0.6370 -2.7649
H 1.7822 3.2123 -0.9887
O 2.7889 1.7260 0.0511
H -1.4490 -4.0805 2.1295
C 1.0274 -2.2028 0.7765
H 0.8607 -4.2835 1.2587
N -0.6964 1.5684 -0.8591
C -1.5619 -1.9689 1.7472
C 1.1273 0.2389 0.3076
C -1.1268 0.5488 -1.8098
H -2.5704 -1.8729 2.1244
H -0.9521 -0.4428 -1.4027
H 3.1986 -0.0187 1.0811
H -0.3410 3.1056 -2.2866
H -2.1939 0.6645 -1.9930
C 1.6733 2.2417 -0.5443
C 0.4065 -0.9510 0.7768
C -0.9349 2.8986 -1.3844
C 2.4361 0.5178 0.5459
H -1.3872 0.1180 1.2583
C -0.9317 -3.2094 1.7533
C -0.8998 -0.8472 1.2643
C 0.3658 -3.3225 1.2666
H -1.9880 2.9924 -1.6411
H -0.6912 3.6410 -0.6268

Frequencies (harmonic, cm-1): 44, 81, 88, 130, 169, 206, 243, 283, 295, 319, 350, 391, 411, 438, 522, 570, 608, 622, 633, 681, 699, 711, 748, 776, 811, 863, 885, 936, 952, 992, 1006, 1014, 1027, 1057, 1076, 1083, 1098, 1124, 1172, 1184, 1187, 1199, 1202, 1239, 1262, 1310, 1324, 1348, 1359, 1413, 1444, 1472, 1482, 1492, 1505, 1507, 1522, 1527, 1597, 1621, 1646, 1664, 2956, 2974, 3083, 3089, 3132, 3148, 3177, 3182, 3192, 3199, 3207, 3274, 3296
Zero-point energy: 140.9 kcal/mol
Entropy at 298.15 K (vibrations below 60 cm^-1 counted as 60): 453.4 J/(mol K)
Rotational constants (GHz): 1.208, 0.510, 0.391

C[Si](C)(C)[C@@H]1[C@@H]2CCCN[C@@H]2CC[C@H]1NC(=O)Nc1ccccn1, C18H30N4OSi:

54
C18H30N4OSi
H -0.3303 -1.6727 -0.2227
C -2.0415 0.0029 1.2779
N -4.4562 -0.1493 0.9272
O 1.5950 -2.4619 -1.3621
H 0.9975 1.2079 4.1459
C 3.9769 2.8616 -3.7237
H 5.0224 -0.3583 -3.6515
H -2.2432 0.7981 2.0019
C 0.1671 1.1120 3.4436
H -2.9289 -1.9187 -0.6002
C -3.4695 -1.5237 2.6700
H -5.5408 -1.4933 2.0736
C 4.7945 1.7543 -3.9609
H 4.2405 3.8461 -4.0772
H -1.8655 -2.1603 1.3824
H -1.3748 -1.2754 -2.4028
Si 0.7782 0.3882 1.8252
H -0.6033 0.5062 3.9204
H -3.2015 1.0833 -0.1491
H 0.8778 -1.9729 2.6287
C 2.0922 1.5621 1.1878
C -2.9167 -0.8788 -0.9318
C 4.4127 0.5191 -3.4877
C 3.2024 0.4146 -2.7780
H 3.4341 -1.6006 -2.5260
N 2.8284 -0.8289 -2.3059
H -4.4635 -2.2947 0.9326
C -1.5754 -0.5781 -1.5875
H 2.8261 1.7521 1.9738
C -4.5553 -1.4351 1.6118
C -0.4340 -0.6459 -0.5751
H -0.2460 2.1108 3.2876
C -2.0921 -1.3212 2.0456
N 2.4172 1.4641 -2.5483
H -3.5218 -2.4899 3.1738
H -1.3283 -1.3316 2.8240
H 1.0093 0.6230 -1.5537
H -3.6458 -0.7469 3.4177
H -3.7252 -0.7721 -1.6594
C 1.5502 -1.2909 2.1078
C -3.1771 0.0625 0.2473
H -1.5911 0.4295 -2.0171
C -0.6831 0.2965 0.6107
H 2.4505 -1.1846 2.7167
H 5.7193 1.8602 -4.5099
H -5.2102 -0.0584 0.2583
H 2.6209 1.1649 0.3221
C 1.6956 -1.2687 -1.6018
H 1.8357 -1.7652 1.1670
C 2.8098 2.6581 -3.0165
H 1.6605 2.5238 0.9029
H -0.7605 1.3117 0.1886
N 0.8249 -0.3175 -1.2206
H 2.1414 3.4817 -2.8035

Frequencies (harmonic, cm-1): 19, 22, 35, 59, 68, 79, 90, 105, 112, 137, 148, 153, 168, 178, 187, 204, 209, 215, 224, 228, 241, 260, 268, 302, 338, 368, 390, 407, 410, 419, 443, 464, 498, 517, 550, 557, 608, 622, 627, 644, 671, 681, 692, 694, 696, 707, 744, 748, 763, 770, 776, 785, 790, 793, 858, 860, 865, 871, 872, 888, 892, 899, 911, 960, 981, 982, 995, 1004, 1010, 1027, 1044, 1050, 1068, 1071, 1082, 1117, 1127, 1131, 1151, 1163, 1170, 1178, 1186, 1203, 1207, 1242, 1250, 1264, 1278, 1284, 1290, 1296, 1298, 1302, 1316, 1327, 1339, 1346, 1348, 1360, 1362, 1377, 1385, 1396, 1398, 1410, 1419, 1437, 1457, 1459, 1464, 1469, 1472, 1479, 1485, 1486, 1494, 1495, 1510, 1516, 1520, 1524, 1598, 1630, 1657, 1758, 2945, 2956, 3007, 3008, 3022, 3023, 3024, 3026, 3032, 3034, 3038, 3069, 3077, 3080, 3082, 3086, 3093, 3096, 3100, 3104, 3114, 3116, 3123, 3181, 3188, 3202, 3223, 3459, 3518, 3638
Zero-point energy: 293.9 kcal/mol
Entropy at 298.15 K (vibrations below 60 cm^-1 counted as 60): 693.0 J/(mol K)
Rotational constants (GHz): 0.416, 0.123, 0.115

C[Si](C)(C)[C@@H]1[C@@H]2CCCN[C@H]2CC[C@H]1NC(=O)Nc1ccccn1, C18H30N4OSi:

54
C18H30N4OSi
H -0.5349 0.4273 0.8723
H -2.0248 -1.5052 3.6829
H 0.5278 -5.0155 -0.6806
H -1.7802 0.8184 -1.2977
H -0.6732 -4.1100 0.2353
C 2.0554 1.8280 -0.8128
O 3.1463 1.2796 -0.7760
H 3.0941 -2.5861 1.5823
H -2.3414 3.9727 -0.4673
C -1.2226 5.7092 0.1157
H 0.2486 -1.0613 2.6806
H -1.7256 -2.0655 -0.3494
N 0.9027 1.2397 -1.1766
H 1.6356 -0.5381 0.5595
H 1.6083 -3.2794 2.2305
C 2.2727 -3.2718 1.3668
H -0.5692 -2.4223 1.9283
N -2.9243 -0.5732 0.5654
Si 1.3977 -2.7696 -0.2104
C -1.3625 4.3980 -0.2905
H 0.0617 1.7898 -1.0446
H -3.1269 -2.3840 1.6718
C -0.3663 -0.5353 -2.2338
C 0.8540 -0.2011 -1.3830
H 3.1157 -3.8399 -1.6173
H -2.5214 -0.5460 -2.1089
C -1.6682 -0.2525 -1.4917
C -1.7223 -0.9797 -0.1574
H 0.2354 7.2094 0.6457
H 2.1597 5.6875 0.2897
H 2.1895 -2.6908 -2.5781
N -0.3312 3.5646 -0.4920
H 3.4349 -2.1090 -1.4723
C 0.0718 6.1892 0.3288
C -0.4941 -0.6559 0.6952
H 1.7615 -0.4571 -1.9254
H 2.8882 3.5559 -0.2467
C 2.6476 -2.8537 -1.6011
H -1.9328 0.1016 2.9579
H -0.4785 -3.8210 -1.4937
H -4.0279 -0.9869 2.2785
C -0.6055 -1.3354 2.0570
H -2.0896 6.3347 0.2608
H -3.7329 -0.7267 -0.0242
N 1.9800 3.1889 -0.4730
C 0.0592 -4.0349 -0.5689
H -0.3271 0.0286 -3.1668
H 2.6949 -4.2730 1.2606
C 0.8989 4.0279 -0.2824
H -0.3196 -1.5959 -2.4948
C 0.8204 -0.9625 -0.0430
C -1.9181 -0.9681 2.7391
C 1.1451 5.3495 0.1322
C -3.0862 -1.2932 1.8234

Frequencies (harmonic, cm-1): 11, 25, 37, 48, 63, 89, 95, 98, 112, 146, 151, 176, 190, 194, 208, 216, 221, 223, 227, 235, 241, 267, 287, 304, 352, 371, 390, 395, 410, 420, 458, 470, 486, 516, 538, 554, 586, 623, 627, 658, 674, 680, 685, 695, 698, 706, 728, 750, 770, 773, 774, 790, 795, 838, 856, 860, 864, 871, 874, 885, 895, 903, 912, 944, 979, 982, 1004, 1008, 1011, 1015, 1036, 1063, 1069, 1080, 1086, 1105, 1129, 1133, 1144, 1167, 1170, 1174, 1190, 1203, 1219, 1235, 1250, 1276, 1278, 1286, 1287, 1293, 1296, 1298, 1323, 1326, 1337, 1344, 1360, 1370, 1376, 1380, 1383, 1389, 1403, 1409, 1426, 1437, 1458, 1461, 1463, 1471, 1472, 1480, 1483, 1488, 1493, 1495, 1505, 1510, 1515, 1523, 1594, 1629, 1657, 1758, 2929, 2939, 2982, 2991, 3016, 3020, 3021, 3022, 3026, 3034, 3036, 3062, 3066, 3079, 3085, 3088, 3100, 3101, 3104, 3108, 3108, 3114, 3119, 3181, 3187, 3202, 3222, 3470, 3512, 3637
Zero-point energy: 294.0 kcal/mol
Entropy at 298.15 K (vibrations below 60 cm^-1 counted as 60): 686.0 J/(mol K)
Rotational constants (GHz): 0.329, 0.150, 0.122

Cc1ccc(C[C@@H](F)c2ccc(F)cc2)cc1, C15H14F2:

31
C15H14F2
H 2.4301 -1.8249 -3.4531
F -1.2159 0.9787 3.4324
H 3.9330 -2.0432 -2.5639
C -2.0243 -0.2106 0.1486
C 1.2520 0.0136 0.8556
H -3.0680 -0.5608 -1.7142
H -3.3982 3.3890 -0.1349
H 0.6818 1.8259 1.8535
H -0.8531 -0.7319 2.4493
C 1.7638 -0.1372 -1.5049
H -1.6426 -1.2207 0.2209
H 2.6548 -2.9815 0.0787
H -1.9681 2.7392 1.8040
H 1.7674 -1.7277 1.9994
C -2.8145 0.1462 -0.9386
C -1.7093 0.7185 1.1357
C 1.7609 -1.2748 1.0153
C 0.6553 0.7486 2.0230
H 0.8544 1.5648 -0.5693
C 2.2636 -1.9829 -0.0696
C -2.1999 2.0187 1.0323
C 2.2751 -1.4241 -1.3474
C 1.2582 0.5713 -0.4208
C -3.2860 1.4434 -1.0093
H 1.2151 0.5372 2.9347
C -0.7951 0.3426 2.2654
C -2.9990 2.3901 -0.0418
C 2.8516 -2.1765 -2.5134
H 1.7574 0.3157 -2.4881
H 2.6554 -3.2439 -2.4278
F -4.0560 1.7974 -2.0518

Frequencies (harmonic, cm-1): 23, 25, 32, 42, 75, 91, 151, 187, 226, 281, 298, 341, 383, 387, 414, 418, 425, 442, 501, 539, 560, 578, 642, 652, 722, 732, 745, 775, 823, 831, 846, 851, 854, 859, 955, 960, 972, 980, 984, 1011, 1034, 1041, 1054, 1065, 1068, 1114, 1131, 1176, 1181, 1203, 1227, 1238, 1246, 1265, 1310, 1320, 1324, 1328, 1347, 1371, 1392, 1418, 1444, 1452, 1493, 1497, 1502, 1555, 1556, 1623, 1646, 1661, 1666, 3038, 3049, 3060, 3105, 3105, 3128, 3161, 3167, 3179, 3181, 3184, 3197, 3216, 3217
Zero-point energy: 156.6 kcal/mol
Entropy at 298.15 K (vibrations below 60 cm^-1 counted as 60): 519.6 J/(mol K)
Rotational constants (GHz): 0.646, 0.315, 0.233

C[C@@H]1CCC(=O)[C@H](C#N)C1, C8H11NO:

21
C8H11NO
H 2.4233 0.0304 0.4178
C -0.3231 -1.8042 -0.5472
C -0.9374 0.5975 -0.1214
H 0.3214 0.5823 1.6047
H -1.5018 -1.0999 1.0754
C -1.3963 -0.8672 0.0113
H 0.1159 2.9469 0.8554
H -0.8729 0.8490 -1.1835
H 0.9479 2.5467 -0.6476
H 1.8073 2.4456 0.8886
C 1.4570 -0.1168 -0.0656
H 1.7431 -2.2539 -0.4353
H 1.5883 0.1348 -1.1221
C 0.4183 0.8223 0.5394
N -3.7284 -1.1982 -1.1257
H 0.9889 -1.8566 1.1151
C -2.6912 -1.0807 -0.6300
H -1.6941 1.2480 0.3171
C 1.0410 -1.5852 0.0566
O -0.5533 -2.6167 -1.4074
C 0.8462 2.2758 0.4045

Frequencies (harmonic, cm-1): 67, 112, 132, 199, 226, 236, 303, 348, 378, 419, 431, 483, 532, 595, 706, 756, 833, 858, 914, 944, 975, 1008, 1026, 1068, 1092, 1125, 1126, 1165, 1198, 1254, 1276, 1290, 1318, 1337, 1348, 1379, 1394, 1406, 1420, 1478, 1492, 1505, 1508, 1509, 1791, 2302, 3002, 3026, 3032, 3034, 3035, 3044, 3086, 3097, 3109, 3118, 3127
Zero-point energy: 111.5 kcal/mol
Entropy at 298.15 K (vibrations below 60 cm^-1 counted as 60): 400.9 J/(mol K)
Rotational constants (GHz): 2.084, 1.037, 0.741